Weakest bonds of unstable molecules (computed, isolated molecules, 298.15 K, ±2 kJ/mol)

molecule: weakest bond; bond dissociation enthalpy (kJ/mol)
CC(=O)OCC(=O)CN[N+](=O)[O-]: N-N; 211
CSCC(O)CC(=O)OO: O-O; 195
C=CC1CCN([N+](=O)[O-])C(=O)C1: N-N; 188